## Electron affinities of radicals, calculated (isolated molecules, 298.15 K, ±0.019 eV)

radical	anion	electron affinity (eV)
C[C](C=O)CCO	C[C-](C=O)CCO	2.060
[O][SiH2]CC(F)(F)F	[O-][SiH2]CC(F)(F)F	3.783